Vibrations (computed, gas phase, harmonic)

O=S(=O)(NC1C[C@H]2CCCC[C@@H]2C1)[C@H](Cl)Cc1cnccn1, C15H22ClN3O2S

Vibrational wavenumbers, cm⁻¹: 5, 12, 25, 32, 38, 58, 78, 119, 153, 164, 180, 190, 215, 218, 245, 282, 323, 327, 334, 350, 376, 398, 420, 437, 458, 473, 486, 498, 519, 559, 564, 588, 616, 650, 674, 714, 775, 788, 820, 836, 848, 853, 858, 883, 885, 924, 927, 944, 952, 955, 974, 984, 996, 1036, 1041, 1056, 1066, 1075, 1077, 1082, 1092, 1113, 1131, 1141, 1159, 1162, 1184, 1195, 1210, 1211, 1218, 1228, 1235, 1261, 1265, 1289, 1293, 1296, 1304, 1318, 1326, 1330, 1339, 1347, 1353, 1376, 1378, 1380, 1387, 1400, 1407, 1411, 1442, 1471, 1480, 1488, 1492, 1492, 1496, 1501, 1506, 1511, 1582, 1627, 2965, 2983, 3013, 3014, 3019, 3024, 3029, 3046, 3058, 3069, 3071, 3077, 3081, 3106, 3110, 3117, 3128, 3132, 3178, 3179, 3196, 3572
Zero-point energy: 230.7 kcal/mol
Entropy at 298.15 K (vibrations below 60 cm^-1 counted as 60): 622.5 J/(mol K)
Rotational constants (GHz): 0.739, 0.091, 0.087

O=S(=O)(N[C@@H]1C[C@@H]2CCCC[C@@H]2C1)[C@H](Cl)Cc1cnccn1, C15H22ClN3O2S

Vibrational wavenumbers, cm⁻¹: 6, 11, 26, 31, 37, 58, 80, 118, 154, 167, 180, 190, 214, 218, 280, 292, 298, 317, 346, 358, 373, 400, 416, 422, 448, 476, 479, 513, 552, 563, 586, 603, 618, 668, 712, 722, 775, 781, 806, 820, 836, 848, 866, 878, 883, 914, 928, 936, 952, 962, 980, 995, 997, 1025, 1036, 1047, 1053, 1064, 1070, 1077, 1091, 1101, 1113, 1129, 1161, 1170, 1183, 1195, 1200, 1210, 1214, 1228, 1245, 1264, 1265, 1280, 1287, 1296, 1300, 1325, 1330, 1331, 1345, 1346, 1359, 1374, 1380, 1381, 1390, 1401, 1404, 1407, 1442, 1470, 1479, 1486, 1489, 1495, 1497, 1504, 1510, 1512, 1582, 1627, 3004, 3010, 3018, 3025, 3029, 3040, 3054, 3058, 3058, 3067, 3068, 3077, 3082, 3100, 3110, 3117, 3126, 3133, 3179, 3179, 3197, 3575
Zero-point energy: 231.0 kcal/mol
Entropy at 298.15 K (vibrations below 60 cm^-1 counted as 60): 620.4 J/(mol K)
Rotational constants (GHz): 0.764, 0.095, 0.094